Calculated positions (Å) and forces (eV/Å, ±0.009), one bond to hydrogen stretched or pressed. Atoms in the order of the SMILES, hydrogens last

| molecule | bond | relaxed length (Å) | length (Å) | force on H, away from its neighbour (eV/Å) | energy above the relaxed shape (eV) |
| --- | --- | --- | --- | --- | --- |
| COC/C=C/C(=O)CC(N)=O | C1–H12 | 1.093 | 1.421 | -4.245 | 0.949 |

COC/C=C/C(=O)CC(N)=O:

22
positions, forces
C -1.094 0.688 3.853 -3.206 -0.016 -0.264
O -0.671 0.100 2.643 -0.414 0.236 0.537
C -1.088 0.849 1.535 0.013 0.086 -0.147
C -0.638 0.211 0.268 0.050 -0.042 0.008
C 0.098 -0.905 0.212 -0.021 0.024 0.004
C 0.599 -1.470 -1.051 0.018 -0.010 0.001
O 1.469 -2.324 -1.053 -0.005 0.005 -0.005
C 0.078 -0.927 -2.370 -0.015 -0.008 0.010
C 0.911 0.273 -2.799 0.028 -0.057 0.008
N 2.212 -0.023 -3.046 -0.016 0.067 -0.011
O 0.441 1.387 -2.910 -0.017 0.054 -0.003
H -2.511 0.783 3.909 4.236 -0.242 -0.134
H -0.669 1.689 3.973 -0.357 0.050 -0.063
H -0.744 0.053 4.660 -0.305 -0.050 -0.005
H -2.183 0.942 1.521 0.020 -0.029 0.066
H -0.687 1.871 1.584 -0.013 -0.011 0.010
H -0.922 0.734 -0.638 -0.010 0.004 -0.001
H 0.421 -1.404 1.115 0.000 -0.005 -0.009
H 0.184 -1.723 -3.105 0.000 -0.003 -0.004
H -0.958 -0.610 -2.315 0.004 0.003 -0.007
H 2.842 0.741 -3.209 -0.007 -0.024 0.002
H 2.582 -0.914 -2.768 0.015 -0.031 0.009